Computed isomers of C6H9BO6 (isolated molecules, 298.15 K, ±0.02 eV)

isomer: relative enthalpy (eV)
O=C(O)CC(=O)CCC(=O)B(O)O: 0.000
COC(=O)/C(O)=C/C(=O)CB(O)O: 0.102
CC(=O)O[C@H](O)/C=C/C(=O)B(O)O: 0.571